Conformers, calculated (gas phase, atoms numbered as in the SMILES, hydrogens last, ±0.1 kcal/mol):

CC(C)c1cccnc1OP(=O)(O)O:

| conformer | shape | relative energy (kcal/mol) |
| --- | --- | --- |
| 1 | C1-C2-C4-C5 -102°; N8-C9-O10-P11 -22°; C9-O10-P11-O12 174°; O10-P11-O13-H25 -37°; O10-P11-O14-H26 -106°; hydrogen bond O13-H···N8 1.80 Å | 0.00 |
| 2 | C1-C2-C4-C5 -101°; N8-C9-O10-P11 36°; C9-O10-P11-O12 73°; O10-P11-O13-H25 40°; O10-P11-O14-H26 -114°; hydrogen bond O13-H···N8 1.84 Å | 0.00 |
| 3 | C1-C2-C4-C5 -117°; N8-C9-O10-P11 -23°; C9-O10-P11-O12 175°; O10-P11-O13-H25 -36°; O10-P11-O14-H26 -103°; hydrogen bond O13-H···N8 1.80 Å | 0.54 |
| 4 | C1-C2-C4-C5 -119°; N8-C9-O10-P11 -33°; C9-O10-P11-O12 -72°; O10-P11-O13-H25 -43°; O10-P11-O14-H26 115°; hydrogen bond O13-H···N8 1.86 Å | 0.86 |

NCc1cc(C(N)=O)no1:

| conformer | shape | relative energy (kcal/mol) |
| --- | --- | --- |
| 1 | H11-N1-C2-C3 57°; N1-C2-C3-C4 -112°; C4-C5-C6-N7 -179°; C5-C6-N7-H16 -179° | 0.00 |
| 2 | H11-N1-C2-C3 171°; N1-C2-C3-C4 -14°; C4-C5-C6-N7 -179°; C5-C6-N7-H16 0° | 0.51 |
| 3 | H11-N1-C2-C3 -60°; N1-C2-C3-C4 -113°; C4-C5-C6-N7 -27°; C5-C6-N7-H16 -21° | 6.61 |
| 4 | H11-N1-C2-C3 168°; N1-C2-C3-C4 -18°; C4-C5-C6-N7 24°; C5-C6-N7-H16 172° | 6.81 |

COC(=O)CN(C)C(=O)CS:

| conformer | shape | relative energy (kcal/mol) |
| --- | --- | --- |
| 1 | C1-O2-C3-O4 -1°; O2-C3-C5-N6 -174°; C3-C5-N6-C7 -80°; C5-N6-C8-O9 9°; N6-C8-C10-S11 -76° | 0.00 |
| 2 | C1-O2-C3-O4 1°; O2-C3-C5-N6 173°; C3-C5-N6-C7 84°; C5-N6-C8-O9 -8°; N6-C8-C10-S11 -81° | 0.13 |
| 3 | C1-O2-C3-O4 -1°; O2-C3-C5-N6 -172°; C3-C5-N6-C7 -80°; C5-N6-C8-O9 10°; N6-C8-C10-S11 -171° | 0.46 |
| 4 | C1-O2-C3-O4 0°; O2-C3-C5-N6 171°; C3-C5-N6-C7 -85°; C5-N6-C8-O9 -175°; N6-C8-C10-S11 77° | 0.65 |
| 5 | C1-O2-C3-O4 -2°; O2-C3-C5-N6 2°; C3-C5-N6-C7 79°; C5-N6-C8-O9 -6°; N6-C8-C10-S11 -82° | 1.14 |